## Conformers of CC#CCO[SiH2]B(O)O, calculated (gas phase, atoms numbered as in the SMILES, hydrogens last, from a machine-learned potential, ±0.4 kJ/mol)

| conformer | shape | relative energy (kJ/mol) |
| --- | --- | --- |
| 1 | C3-C4-O5-Si6 -83°; C4-O5-Si6-B7 80°; O5-Si6-B7-O8 162°; Si6-B7-O8-H17 179°; Si6-B7-O9-H18 -2° | 0.0 |
| 2 | C3-C4-O5-Si6 -55°; C4-O5-Si6-B7 -168°; O5-Si6-B7-O8 0°; Si6-B7-O8-H17 0°; Si6-B7-O9-H18 0° | 11.3 |
| 3 | C3-C4-O5-Si6 59°; C4-O5-Si6-B7 166°; O5-Si6-B7-O8 -94°; Si6-B7-O8-H17 0°; Si6-B7-O9-H18 -179° | 16.1 |
| 4 | C3-C4-O5-Si6 -9°; C4-O5-Si6-B7 60°; O5-Si6-B7-O8 -140°; Si6-B7-O8-H17 -176°; Si6-B7-O9-H18 -179° | 24.0 |